Geometry (computed, isolated molecules, Å, at the energy minimum):

18
C7H9ClO
C 1.1909 -0.1852 0.0675
H -0.7596 -3.7728 2.2064
C 0.0006 0.4671 -0.4388
H -1.1421 2.3671 -2.7710
C 0.0372 1.5935 -1.1670
H -1.2637 3.5842 -0.2512
C -1.1824 2.2791 -1.6862
H -0.9655 0.0237 -0.2252
H -0.9021 -1.7776 0.8958
C 0.0850 -2.1005 1.1981
O -1.2835 3.6160 -1.2099
Cl 1.5800 -3.9244 2.5275
C 1.2342 -1.3216 0.7959
H 2.2002 -1.6921 1.1106
H -2.0742 1.7007 -1.4282
H 2.1312 0.2989 -0.1687
H 0.9896 2.0645 -1.3865
C 0.1239 -3.2205 1.9309

Structure: OC/C=C/C=C\C=C/Cl

18
C7H9ClO
C -0.0161 1.8489 0.7414
C 0.2578 2.3328 -0.5957
H 0.2815 -0.4268 -0.8047
H 0.1419 4.4083 -0.1232
C -0.0939 0.5535 1.1125
H -0.2311 -2.0599 1.7267
H 0.3960 -2.7291 -1.2197
C -0.0135 -1.8617 0.6823
H -0.1684 2.6062 1.5010
H -1.7626 -3.3207 -0.4578
H 0.4334 1.6296 -1.3981
C 0.3038 3.6417 -0.8660
Cl 0.6321 4.2549 -2.4394
H 0.9453 -3.6959 0.1513
C 0.0729 -0.5959 0.2457
C 0.1434 -3.0512 -0.2054
O -1.0194 -3.8717 -0.2038
H -0.3032 0.3370 2.1531

Structure: OC/C=C/C=C\C=C\Cl

29
C13H14O2
O -5.9130 2.8680 1.4757
H -5.6171 2.1394 2.0254
C 4.9330 -2.1447 -0.7734
C -1.3140 2.1262 0.7266
H 3.0222 -4.7301 0.2850
C -0.5574 0.0516 -0.4277
H 0.2829 -1.6456 -1.4094
H -3.3160 3.8228 1.3416
H -1.5499 -0.2304 -0.7464
C 4.6001 -3.4378 -0.3774
O 1.7429 -0.4374 -0.5618
C -2.7135 2.0621 0.3576
C 2.6468 -1.4706 -0.5062
H 5.9538 -1.9034 -1.0333
H -3.0467 1.2327 -0.2567
C -3.6176 2.9847 0.7217
C -5.0580 2.9188 0.3383
H -1.0205 2.9731 1.3354
H -5.2286 2.0613 -0.3192
H 4.1951 -0.1505 -1.1511
C -0.3575 1.2415 0.3709
H -5.3562 3.8179 -0.1997
H 1.2857 -2.9748 0.2031
H 5.3601 -4.2035 -0.3271
C 3.9599 -1.1585 -0.8419
H 0.6558 1.4231 0.7033
C 3.2866 -3.7335 -0.0382
C 0.4408 -0.7511 -0.8215
C 2.3003 -2.7513 -0.0934

Structure: OC/C=C/C=C\C=C/Oc1ccccc1

21
C7H12OSi
H 1.8083 -4.4847 1.3147
H -2.4502 0.8544 -1.9256
C -1.8509 1.6615 -1.5170
H 2.7744 -0.9611 1.8891
Si 2.7428 -3.5301 1.9434
H 1.2853 0.6204 0.7790
H -0.9386 -0.7820 -0.7947
H -0.2125 2.2058 -0.3290
H -2.3016 3.2105 -2.9196
H 4.1130 -3.7974 1.4607
H -1.5901 3.7712 -1.4042
C 0.7071 -0.2089 0.3834
C -2.2873 3.0512 -1.8423
C 1.1432 -1.5442 0.7340
O -3.6206 3.3038 -1.4133
H 0.5518 -2.3628 0.3333
H 2.7366 -3.7303 3.4069
C -0.3621 0.0468 -0.3960
C -0.7952 1.3848 -0.7367
H -3.6656 3.1023 -0.4762
C 2.2123 -1.8113 1.5101

Structure: OC/C=C/C=C/C=C/[SiH3]

31
C14H13F3O
C -1.2422 1.0096 0.6295
O 2.2426 -0.3526 -6.0789
H -2.0636 1.7110 0.7352
H -1.6764 2.6091 -1.4314
F -1.3476 -2.2050 6.1597
C -0.6871 -1.5373 3.9991
H 3.4177 1.0082 -5.1942
F 0.7423 -2.3790 5.6638
F -0.6804 -3.7430 4.8089
C 2.5682 0.3889 -4.9091
H 0.8156 -0.7715 1.0712
H 1.0933 -2.2315 3.0187
C -0.2379 1.9696 -2.8077
C -0.8605 1.9180 -1.6089
H 0.2624 0.3124 -0.6647
C -0.5493 1.0149 -0.5257
H 1.4602 -0.8727 -5.8846
C 0.8671 1.1364 -3.2366
H -0.5871 2.6979 -3.5299
C -1.0168 0.1275 1.7729
H 1.0433 1.9576 -5.1654
C 0.2425 -1.5674 2.9597
C -1.9305 0.1477 2.8297
C -1.7742 -0.6786 3.9360
H -2.7778 0.8184 2.7810
H 2.8911 -0.2727 -4.1001
C 1.4301 1.2382 -4.4507
H -2.4910 -0.6516 4.7426
C 0.0790 -0.7438 1.8611
C -0.4976 -2.4619 5.1625
H 1.2646 0.4031 -2.5437

Structure: OC/C=C/C=C\C=C\c1ccc(C(F)(F)F)cc1